Enthalpies of isomers of C5H12BNO4 (computed, isolated molecules, 298.15 K, machine-learned potential, ±0.9 kJ/mol)

isomer: ΔH relative to the lowest isomer listed (kJ/mol)
COC/C(=N\CB(O)O)OC: 0
COC/C(=N/CB(O)O)OC: 9